Bond dissociation enthalpies (calculated, gas phase, 298.15 K, some bonds left out, ±2 kJ/mol)

NC(S)C(=O)OCCl:

bond: radicals formed | bond dissociation enthalpy (kJ/mol)
C-N: [NH2] (amino radical) + O=C([CH]S)OCCl | 307.7
C-S: N[CH]C(=O)OCCl + [SH] (sulfanyl radical) | 234.0
C-C: N[CH]S + O=[C]OCCl | 349.2
C-O: NC(S)[C]=O + [O]CCl | 406.0
C-Cl: [CH2]OC(=O)C(N)S + [Cl] (chlorine atom) | 348.5
N-H: [NH]C(S)C(=O)OCCl + [H] (hydrogen atom) | 425.6
C-H: N[C](S)C(=O)OCCl + [H] (hydrogen atom) | 327.1
S-H: NC([S])C(=O)OCCl + [H] (hydrogen atom) | 372.2
C-H: NC(S)C(=O)O[CH]Cl + [H] (hydrogen atom) | 413.9

O=c1cc(CF)oc2ccccc12:

C-C: O=c1c[c]oc2ccccc12 + [CH2]F | 436.6
C-F: [CH2]c1cc(=O)c2ccccc2o1 + [F] (fluorine atom) | 407.1
C-H: O=c1[c]c(CF)oc2ccccc12 + [H] (hydrogen atom) | 490.6
C-H: O=c1cc([CH]F)oc2ccccc12 + [H] (hydrogen atom) | 370.8
C-H: O=c1cc(CF)oc2[c]cccc12 + [H] (hydrogen atom) | 481.9
C-H: O=c1cc(CF)oc2c[c]ccc12 + [H] (hydrogen atom) | 473.4
C-H: O=c1cc(CF)oc2cc[c]cc12 + [H] (hydrogen atom) | 475.4
C-H: O=c1cc(CF)oc2ccc[c]c12 + [H] (hydrogen atom) | 483.1

OCCC[SiH3]:

C-O: [OH] (hydroxyl radical) + [CH2]CC[SiH3] | 394.8
C-C: [CH2]O + [CH2]C[SiH3] | 351.7
C-C: [CH2]CO + [CH2][SiH3] | 362.3
C-Si: [CH2]CCO + [SiH3] | 358.8
O-H: [O]CCC[SiH3] + [H] (hydrogen atom) | 438.3
C-H: O[CH]CC[SiH3] + [H] (hydrogen atom) | 397.8
C-H: OC[CH]C[SiH3] + [H] (hydrogen atom) | 405.5
C-H: OCC[CH][SiH3] + [H] (hydrogen atom) | 405.1
Si-H: OCCC[SiH2] + [H] (hydrogen atom) | 387.5

NC(=O)C1CC(CO)CCC1=O:

C-N: [NH2] (amino radical) + O=[C]C1CC(CO)CCC1=O | 427.8
C-C: N[C]=O + O=C1[CH]CC(CO)CC1 | 333.4
C-C: NC(=O)C1C[CH]CCC1=O + [CH2]O | 362.0
C-O: [CH2]C1CCC(=O)C(C(N)=O)C1 + [OH] (hydroxyl radical) | 396.2
N-H: [NH]C(=O)C1CC(CO)CCC1=O + [H] (hydrogen atom) | 482.5
C-H: NC(=O)[C]1CC(CO)CCC1=O + [H] (hydrogen atom) | 363.9
C-H: NC(=O)C1[CH]C(CO)CCC1=O + [H] (hydrogen atom) | 416.0
C-H: NC(=O)C1C[C](CO)CCC1=O + [H] (hydrogen atom) | 396.9
C-H: NC(=O)C1CC([CH]O)CCC1=O + [H] (hydrogen atom) | 400.8
O-H: NC(=O)C1CC(C[O])CCC1=O + [H] (hydrogen atom) | 439.1
C-H: NC(=O)C1CC(CO)[CH]CC1=O + [H] (hydrogen atom) | 415.7
C-H: NC(=O)C1CC(CO)C[CH]C1=O + [H] (hydrogen atom) | 378.8

CN(C)C1CCC1Cl:

C-N: [CH3] (methyl radical) + C[N]C1CCC1Cl | 331.4
C-N: C[N]C + ClC1[CH]CC1 | 348.7
C-Cl: CN(C)C1[CH]CC1 + [Cl] (chlorine atom) | 372.1
C-H: [CH2]N(C)C1CCC1Cl + [H] (hydrogen atom) | 394.7
C-H: CN(C)[C]1CCC1Cl + [H] (hydrogen atom) | 378.1
C-H: CN(C)C1[CH]CC1Cl + [H] (hydrogen atom) | 428.0
C-H: CN(C)C1C[CH]C1Cl + [H] (hydrogen atom) | 429.8
C-H: CN(C)C1CC[C]1Cl + [H] (hydrogen atom) | 414.8

COC1CCCC(S)O1:

C-O: [CH3] (methyl radical) + [O]C1CCCC(S)O1 | 346.6
C-O: C[O] (methoxy radical) + SC1CCC[CH]O1 | 376.3
C-S: COC1CCC[CH]O1 + [SH] (sulfanyl radical) | 299.6
C-H: [CH2]OC1CCCC(S)O1 + [H] (hydrogen atom) | 409.9
C-H: CO[C]1CCCC(S)O1 + [H] (hydrogen atom) | 395.8
C-H: COC1[CH]CCC(S)O1 + [H] (hydrogen atom) | 423.8
C-H: COC1C[CH]CC(S)O1 + [H] (hydrogen atom) | 410.5
C-H: COC1CC[CH]C(S)O1 + [H] (hydrogen atom) | 412.7
C-H: COC1CCC[C](S)O1 + [H] (hydrogen atom) | 386.2
S-H: COC1CCCC([S])O1 + [H] (hydrogen atom) | 361.6

CN(C)c1c[nH]c(C(C)(C)C)n1:

C-N: [CH3] (methyl radical) + C[N]c1c[nH]c(C(C)(C)C)n1 | 283.5
C-N: C[N]C + CC(C)(C)c1n[c]c[nH]1 | 425.9
C-C: CN(C)c1c[nH][c]n1 + C[C](C)C (tert-butyl radical) | 446.1
C-C: C[C](C)c1nc(N(C)C)c[nH]1 + [CH3] (methyl radical) | 311.9
C-H: [CH2]N(C)c1c[nH]c(C(C)(C)C)n1 + [H] (hydrogen atom) | 382.5
C-H: CN(C)c1[c][nH]c(C(C)(C)C)n1 + [H] (hydrogen atom) | 455.5
N-H: CN(C)C1=C[N]C(C(C)(C)C)=N1 + [H] (hydrogen atom) | 328.5
C-H: [CH2]C(C)(C)c1nc(N(C)C)c[nH]1 + [H] (hydrogen atom) | 426.7